Bond dissociation enthalpies of O=[N+]([O-])CNS(=O)(=O)c1cccc(CO)c1 (computed, isolated molecules, 298.15 K, ±0.6 kcal/mol)

bond: radicals formed | bond dissociation enthalpy (kcal/mol)
- C-N: O=[N+][O-] + [CH2]NS(=O)(=O)c1cccc(CO)c1 | 59.3
- N-S: [NH]C[N+](=O)[O-] + O=[S](=O)c1cccc(CO)c1 | 75.3
- C-O: [CH2]c1cccc(S(=O)(=O)NC[N+](=O)[O-])c1 + hydroxyl radical ([OH]) | 83.1
- C-H: O=[N+]([O-])CNS(=O)(=O)c1cccc([CH]O)c1 + hydrogen atom ([H]) | 84.9
- C-S: O=[N+]([O-])CN[S](=O)=O + OCc1c[c]ccc1 | 88.7
- C-H: O=[N+]([O-])[CH]NS(=O)(=O)c1cccc(CO)c1 + hydrogen atom ([H]) | 92.1
- C-N: [CH2][N+](=O)[O-] + [NH]S(=O)(=O)c1cccc(CO)c1 | 92.2
- C-C: O=[N+]([O-])CNS(=O)(=O)c1c[c]ccc1 + [CH2]O | 101.7
- O-H: [O]Cc1cccc(S(=O)(=O)NC[N+](=O)[O-])c1 + hydrogen atom ([H]) | 106.4
- N-H: O=[N+]([O-])C[N]S(=O)(=O)c1cccc(CO)c1 + hydrogen atom ([H]) | 108.8
- C-H: O=[N+]([O-])CNS(=O)(=O)c1c[c]cc(CO)c1 + hydrogen atom ([H]) | 113.3
- C-H: O=[N+]([O-])CNS(=O)(=O)c1cc[c]c(CO)c1 + hydrogen atom ([H]) | 113.7
- C-H: O=[N+]([O-])CNS(=O)(=O)c1[c]c(CO)ccc1 + hydrogen atom ([H]) | 114.1
- C-H: O=[N+]([O-])CNS(=O)(=O)c1[c]ccc(CO)c1 + hydrogen atom ([H]) | 115.1